## Conformers, calculated (gas phase, atoms numbered as in the SMILES, hydrogens last, ±0.4 kJ/mol)

### CC(=O)NCC(=O)Nc1cccc(OC(C)=O)c1

conformer: shape | energy above the lowest (kJ/mol)
1: C1-C2-N4-C5 -179°; C2-N4-C5-C6 82°; N4-C5-C6-O7 112°; C5-C6-N8-C9 176°; C6-N8-C9-C10 -177°; hydrogen bond N8-H···O3 1.95 Å | 0.00
2: C1-C2-N4-C5 179°; C2-N4-C5-C6 83°; N4-C5-C6-O7 112°; C5-C6-N8-C9 177°; C6-N8-C9-C10 -176°; hydrogen bond N8-H···O3 1.95 Å | 0.25
3: C1-C2-N4-C5 -177°; C2-N4-C5-C6 -83°; N4-C5-C6-O7 -114°; C5-C6-N8-C9 -173°; C6-N8-C9-C10 -10°; hydrogen bond N8-H···O3 1.94 Å | 0.31
4: C1-C2-N4-C5 -177°; C2-N4-C5-C6 -83°; N4-C5-C6-O7 -113°; C5-C6-N8-C9 -176°; C6-N8-C9-C10 -6°; hydrogen bond N8-H···O3 1.94 Å | 1.48
5: C1-C2-N4-C5 -177°; C2-N4-C5-C6 173°; N4-C5-C6-O7 -1°; C5-C6-N8-C9 179°; C6-N8-C9-C10 179° | 10.01

### CC[C@@]12CCCC[C@@H]1NCNC2

1: C1-C2-C3-C4 61°; C2 on C3 axial; C12 on C3 equatorial; N9 on C8 axial; C2 on C3 equatorial; C4 on C3 axial; C7 on C8 equatorial | 0.00
2: C1-C2-C3-C4 -167°; C2 on C3 axial; C12 on C3 equatorial; N9 on C8 axial; C2 on C3 equatorial; C4 on C3 axial; C7 on C8 equatorial | 2.52
3: C1-C2-C3-C4 -41°; C2 on C3 axial; C12 on C3 equatorial; N9 on C8 axial; C2 on C3 equatorial; C4 on C3 axial; C7 on C8 equatorial | 16.10
4: C1-C2-C3-C4 74° | 24.36

### CC[C@@]12CCCC[C@H]1NCNC2

1: C1-C2-C3-C4 61°; C2 on C3 axial; C12 on C3 equatorial; N9 on C8 equatorial; C2 on C3 axial; C4 on C3 equatorial; C7 on C8 equatorial | 0.00
2: C1-C2-C3-C4 165°; C2 on C3 axial; C12 on C3 equatorial; N9 on C8 equatorial; C2 on C3 axial; C4 on C3 equatorial; C7 on C8 equatorial | 4.46
3: C1-C2-C3-C4 -34°; C2 on C3 axial; C12 on C3 equatorial; N9 on C8 equatorial; C2 on C3 axial; C4 on C3 equatorial; C7 on C8 equatorial | 8.92
4: C1-C2-C3-C4 73° | 13.91
5: C1-C2-C3-C4 179°; C2 on C3 axial; C12 on C3 equatorial; N9 on C8 equatorial; C2 on C3 axial; C4 on C3 equatorial; C7 on C8 equatorial | 14.72

### C=COC(C)=O (vinyl acetate)

1: C1-C2-O3-C4 -180°; C2-O3-C4-C5 180° | 0.00
2: C1-C2-O3-C4 1°; C2-O3-C4-C5 179° | 13.22
3: C1-C2-O3-C4 155°; C2-O3-C4-C5 -4° | 27.79

### COC(=O)c1cc(NS(=O)(=O)c2ncn[nH]2)ns1

1: C1-O2-C3-O4 0°; O2-C3-C5-C6 -3°; C6-C7-N8-S9 42°; C7-N8-S9-O10 173°; N8-S9-C12-N13 58° | 0.00
2: C1-O2-C3-O4 0°; O2-C3-C5-C6 0°; C6-C7-N8-S9 -36°; C7-N8-S9-O10 -176°; N8-S9-C12-N13 65° | 0.60
3: C1-O2-C3-O4 0°; O2-C3-C5-C6 180°; C6-C7-N8-S9 -43°; C7-N8-S9-O10 51°; N8-S9-C12-N13 62° | 0.95
4: C1-O2-C3-O4 1°; O2-C3-C5-C6 179°; C6-C7-N8-S9 -44°; C7-N8-S9-O10 52°; N8-S9-C12-N13 64° | 1.00
5: C1-O2-C3-O4 0°; O2-C3-C5-C6 -178°; C6-C7-N8-S9 -177°; C7-N8-S9-O10 -57°; N8-S9-C12-N13 60° | 4.94

### CN[C@@H]1C[C@H]2CCCSC[C@@H]2CN1

1: C1-N2-C3-C4 -168°; N2 on C3 axial; C6 on C5 equatorial; C10 on C11 equatorial | 0.00
2: C1-N2-C3-C4 -66° | 12.16
3: C1-N2-C3-C4 -175° | 13.45
4: C1-N2-C3-C4 -58°; N2 on C3 axial; C6 on C5 equatorial; C10 on C11 equatorial | 17.59
5: C1-N2-C3-C4 -177° | 18.07